Heats of reaction (calculated, gas phase, 298.15 K, ±0.8 kcal/mol):

reaction: type; ΔH (kcal/mol); Gibbs energy of reaction (kcal/mol)
COc1ccc(CC(=O)C(O)(C#N)CCCl)cc1 → COc1ccc(CC(=O)C(=O)CCCl)cc1 + hydrogen cyanide, C#N: reverse of the addition of hydrogen cyanide to the carbonyl group; 12.8; 1.1
Cc1nc(C(F)(F)F)c([N+](=O)[O-])[nH]1 + water, O → Cc1nc(C(F)(F)F)c[nH]1 + nitric acid, O[N+](=O)[O-]: reverse of the nitration of the aromatic ring with nitric acid; 22.6; 20.9
ethane, CC + O=CNc1ccc([SiH3])cc1 → CC(=O)Nc1ccc([SiH3])cc1 + methane, C: reverse of the exchange of groups with methane; -8.7; -8.6